**Calculated heats of reaction (gas phase, 298.15 K, ±0.4 to 1 kcal/mol)**

reaction: type | reaction enthalpy (kcal/mol) | ΔG (kcal/mol)
CS(=O)(=O)c1cccc2ccc([N+](=O)[O-])cc12 + O[N+](=O)[O-] = CS(=O)(=O)c1cccc2c([N+](=O)[O-])cc([N+](=O)[O-])cc12 + O: nitration of the aromatic ring with nitric acid | -22.9 | -21.4
CS(=O)(=O)c1cccc2ccc([N+](=O)[O-])cc12 + 3 [H][H] = CS(=O)(=O)c1cccc2ccc(N)cc12 + 2 O: reduction of the nitro group with hydrogen | -112.3 | -109.0
CS(=O)(=O)c1cccc2ccc([N+](=O)[O-])cc12 + ClCl = CS(=O)(=O)c1cc(Cl)cc2ccc([N+](=O)[O-])cc12 + Cl: chlorination of the aromatic ring | -27.9 | -27.4
CS(=O)(=O)c1cccc2ccc([N+](=O)[O-])cc12 + O[N+](=O)[O-] = CS(=O)(=O)c1ccc([N+](=O)[O-])c2ccc([N+](=O)[O-])cc12 + O: nitration of the aromatic ring with nitric acid | -23.1 | -21.7
NC=NO + [H][H] = NCNO: hydrogenation of the C=N bond | -7.4 | 1.1
C=COC(C=C)CO + C = C=CC + C=COCCO: exchange of groups with methane | 4.5 | 2.4
C=COC(C=C)CO + C=CC=C = C=CC(CO)OC1CC=CCC1: Diels-Alder reaction with 1,3-butadiene | -39.2 | -24.0
C=COC(C=C)CO = C=COC(C=C)C=O + [H][H]: loss of hydrogen from the alcohol | 20.3 | 11.6
C=COC(C=C)CO + C=CC=C = C=COC(CO)C1CC=CCC1: Diels-Alder reaction with 1,3-butadiene | -38.7 | -24.1
C=Cc1cc2ccc(C(C)C)cc2o1 + C = C=C + Cc1cc2ccc(C(C)C)cc2o1: exchange of groups with methane | 7.4 | 6.2
C=Cc1cc2ccc(C(C)C)cc2o1 + ClCl = C=Cc1cc2cc(Cl)c(C(C)C)cc2o1 + Cl: chlorination of the aromatic ring | -28.8 | -28.1
C=Cc1cc2ccc(C(C)C)cc2o1 + O[N+](=O)[O-] = C=Cc1cc2ccc(C(C)C)c([N+](=O)[O-])c2o1 + O: nitration of the aromatic ring with nitric acid | -23.6 | -22.5
C=Cc1cc2ccc(C(C)C)cc2o1 + Br = CC(C)c1ccc2cc(CCBr)oc2c1: addition of hydrogen bromide to the C=C bond | -13.6 | -3.2
O=C1CCC(C2CC2)CC1CO + NO = OCC1CC(C2CC2)CCC1=NO + O: oxime formation | -10.5 | -8.7
O=C1CCC(C2CC2)CC1CO + ClCl = O=C1CCC(C2CC2)C(Cl)C1CO + Cl: chlorination of a saturated carbon | -29.7 | -28.7
O=C1CCC(C2CC2)CC1CO + C#N = N#CC1(O)CCC(C2CC2)CC1CO: addition of hydrogen cyanide to the carbonyl group | -11.8 | 0.0
O=C1CCC(C2CC2)CC1CO + CN = CN=C1CCC(C2CC2)CC1CO + O: imine formation with methylamine | -1.2 | 0.3
Cc1scnc1CN + ClCl = Cc1sc(Cl)nc1CN + Cl: chlorination of the aromatic ring | -28.0 | -27.3
Cc1scnc1CN + ClCl = Cc1scnc1C(N)Cl + Cl: chlorination of a saturated carbon | -35.5 | -34.6
Cc1scnc1CN + ClCl = NCc1ncsc1CCl + Cl: chlorination of a saturated carbon | -27.2 | -26.1